# Conformers, computed (gas phase, atoms numbered as in the SMILES, hydrogens last, ±0.1 kcal/mol)

## CN(C)CSSCCC#N

conformer: shape | relative energy (kcal/mol)
- 1: C1-N2-C4-S5 -65°; N2-C4-S5-S6 -93°; C4-S5-S6-C7 -90°; S5-S6-C7-C8 -65°; S6-C7-C8-C9 179° | 0.00
- 2: C1-N2-C4-S5 74°; N2-C4-S5-S6 87°; C4-S5-S6-C7 -96°; S5-S6-C7-C8 66°; S6-C7-C8-C9 58° | 0.09
- 3: C1-N2-C4-S5 165°; N2-C4-S5-S6 -69°; C4-S5-S6-C7 83°; S5-S6-C7-C8 65°; S6-C7-C8-C9 -177° | 0.26
- 4: C1-N2-C4-S5 -167°; N2-C4-S5-S6 71°; C4-S5-S6-C7 -84°; S5-S6-C7-C8 -64°; S6-C7-C8-C9 -65° | 1.13

## CN(C)CSSCCO

- 1: C1-N2-C4-S5 -71°; N2-C4-S5-S6 -78°; C4-S5-S6-C7 100°; S5-S6-C7-C8 -94°; S6-C7-C8-O9 79°; hydrogen bond O9-H···N2 1.84 Å | 0.00
- 2: C1-N2-C4-S5 63°; N2-C4-S5-S6 -94°; C4-S5-S6-C7 -85°; S5-S6-C7-C8 -62°; S6-C7-C8-O9 81° | 3.05
- 3: C1-N2-C4-S5 -71°; N2-C4-S5-S6 -67°; C4-S5-S6-C7 84°; S5-S6-C7-C8 70°; S6-C7-C8-O9 -77° | 3.49
- 4: C1-N2-C4-S5 -65°; N2-C4-S5-S6 -93°; C4-S5-S6-C7 -91°; S5-S6-C7-C8 -71°; S6-C7-C8-O9 179° | 3.58
- 5: C1-N2-C4-S5 -64°; N2-C4-S5-S6 -172°; C4-S5-S6-C7 81°; S5-S6-C7-C8 53°; S6-C7-C8-O9 -83° | 3.97

## CN(C)CSSCCc1ccccc1

- 1: C1-N2-C4-S5 -64°; N2-C4-S5-S6 92°; C4-S5-S6-C7 91°; S5-S6-C7-C8 67°; S6-C7-C8-C9 -178° | 0.00
- 2: C1-N2-C4-S5 70°; N2-C4-S5-S6 70°; C4-S5-S6-C7 -84°; S5-S6-C7-C8 -62°; S6-C7-C8-C9 -62° | 0.98
- 3: C1-N2-C4-S5 65°; N2-C4-S5-S6 91°; C4-S5-S6-C7 88°; S5-S6-C7-C8 177°; S6-C7-C8-C9 176° | 1.08
- 4: C1-N2-C4-S5 66°; N2-C4-S5-S6 77°; C4-S5-S6-C7 -99°; S5-S6-C7-C8 84°; S6-C7-C8-C9 65° | 1.13
- 5: C1-N2-C4-S5 64°; N2-C4-S5-S6 180°; C4-S5-S6-C7 -87°; S5-S6-C7-C8 -68°; S6-C7-C8-C9 178° | 1.51

## CN(C)CSSCCl

- 1: C1-N2-C4-S5 64°; N2-C4-S5-S6 92°; C4-S5-S6-C7 93°; S5-S6-C7-Cl8 -75° | 0.00
- 2: C1-N2-C4-S5 -69°; N2-C4-S5-S6 -69°; C4-S5-S6-C7 82°; S5-S6-C7-Cl8 67° | 1.34
- 3: C1-N2-C4-S5 64°; N2-C4-S5-S6 -92°; C4-S5-S6-C7 -92°; S5-S6-C7-Cl8 -71° | 1.52
- 4: C1-N2-C4-S5 66°; N2-C4-S5-S6 170°; C4-S5-S6-C7 93°; S5-S6-C7-Cl8 -73° | 1.61
- 5: C1-N2-C4-S5 -166°; N2-C4-S5-S6 69°; C4-S5-S6-C7 -85°; S5-S6-C7-Cl8 -176° | 2.29

## CN(C)CSSC[S@](C)=O

- 1: C1-N2-C4-S5 160°; N2-C4-S5-S6 -55°; C4-S5-S6-C7 -86°; S5-S6-C7-S8 94°; S6-C7-S8-C9 51° | 0.00
- 2: C1-N2-C4-S5 -168°; N2-C4-S5-S6 70°; C4-S5-S6-C7 -82°; S5-S6-C7-S8 -68°; S6-C7-S8-C9 -73° | 0.54
- 3: C1-N2-C4-S5 -73°; N2-C4-S5-S6 -69°; C4-S5-S6-C7 84°; S5-S6-C7-S8 95°; S6-C7-S8-C9 -73° | 1.41
- 4: C1-N2-C4-S5 -69°; N2-C4-S5-S6 -71°; C4-S5-S6-C7 81°; S5-S6-C7-S8 70°; S6-C7-S8-C9 -177° | 2.18
- 5: C1-N2-C4-S5 65°; N2-C4-S5-S6 92°; C4-S5-S6-C7 92°; S5-S6-C7-S8 76°; S6-C7-S8-C9 -178° | 2.23

## CN(C)CSSC[Si](C)(C)C

- 1: C1-N2-C4-S5 63°; N2-C4-S5-S6 -94°; C4-S5-S6-C7 -90°; S5-S6-C7-Si8 -178°; S6-C7-Si8-C9 -62° | 0.00
- 2: C1-N2-C4-S5 -164°; N2-C4-S5-S6 69°; C4-S5-S6-C7 -86°; S5-S6-C7-Si8 162°; S6-C7-Si8-C9 175° | 0.70
- 3: C1-N2-C4-S5 -69°; N2-C4-S5-S6 -68°; C4-S5-S6-C7 85°; S5-S6-C7-Si8 -178°; S6-C7-Si8-C9 61° | 0.72
- 4: C1-N2-C4-S5 65°; N2-C4-S5-S6 90°; C4-S5-S6-C7 102°; S5-S6-C7-Si8 -74°; S6-C7-Si8-C9 78° | 1.49
- 5: C1-N2-C4-S5 65°; N2-C4-S5-S6 178°; C4-S5-S6-C7 -85°; S5-S6-C7-Si8 -177°; S6-C7-Si8-C9 -179° | 1.65